# Proton affinities (calculated, gas phase, 298.15 K, machine-learned potential, ±0.03 eV)

## c1ccc(CC2CCCO2)nc1

ion formed: atom, proton affinity (eV)
c1ccc(CC2CCCO2)[nH+]c1: N, 10.284

## c1ccc(CCC23CCCCC2CCO3)cc1

c1ccc(CCC23CCCCC2CC[OH+]3)cc1: O, 9.407

## c1ccc(CCC2CCNC2)cc1

c1ccc(CCC2CC[NH2+]C2)cc1: N, 10.077

## c1ccc(CCC2SCC3CCCC32)nc1

c1ccc(CCC2SCC3CCCC32)[nH+]c1: N, 10.167
c1ccc(CCC2[SH+]CC3CCCC32)nc1: S, 9.294